Reaction enthalpies from bond strengths, computed (gas phase, 298.15 K, bond dissociation enthalpies in kcal/mol, machine-learned potential, ±0.6 kcal/mol)

C=C(C)c1ccnc(COC)n1 + Br -> CBr + C=Cc1ccnc(COC)n1
Broken: C-C in C=C(C)c1ccnc(COC)n1 101.8, Br-H in Br 87.2
Formed: C-Br in CBr 70.2, C-H in C=Cc1ccnc(COC)n1 111.2
ΔH = 189.0 - 181.4 = 7.6 kcal/mol